Conformers, computed (isolated molecules, atoms numbered as in the SMILES, hydrogens last, ±0.004 eV)

CC(=O)OCOC(C)=O

conformer: shape | relative energy (eV)
1: C1-C2-O4-C5 -178°; C2-O4-C5-O6 83°; O4-C5-O6-C7 83°; C5-O6-C7-C8 -178° | 0.000
2: C1-C2-O4-C5 -178°; C2-O4-C5-O6 81°; O4-C5-O6-C7 -178°; C5-O6-C7-C8 178° | 0.036
3: C1-C2-O4-C5 180°; C2-O4-C5-O6 -180°; O4-C5-O6-C7 -180°; C5-O6-C7-C8 180° | 0.109
4: C1-C2-O4-C5 13°; C2-O4-C5-O6 116°; O4-C5-O6-C7 -81°; C5-O6-C7-C8 175° | 0.267
5: C1-C2-O4-C5 5°; C2-O4-C5-O6 75°; O4-C5-O6-C7 87°; C5-O6-C7-C8 -174° | 0.275

O=C(Nc1nncc(OC(F)(F)F)n1)[C@@H]1CCNC1

1: O1-C2-N3-C4 1°; C2-N3-C4-N5 178°; C7-C8-O9-C10 179°; C8-O9-C10-F11 -179°; O1-C2-C15-C16 -110°; hydrogen bond N3-H···N18 2.04 Å | 0.000
2: O1-C2-N3-C4 -179°; C2-N3-C4-N5 4°; C7-C8-O9-C10 -180°; C8-O9-C10-F11 61°; O1-C2-C15-C16 96° | 0.037
3: O1-C2-N3-C4 -178°; C2-N3-C4-N5 180°; C7-C8-O9-C10 -177°; C8-O9-C10-F11 178°; O1-C2-C15-C16 19° | 0.047
4: O1-C2-N3-C4 -180°; C2-N3-C4-N5 0°; C7-C8-O9-C10 -179°; C8-O9-C10-F11 180°; O1-C2-C15-C16 12° | 0.055
5: O1-C2-N3-C4 2°; C2-N3-C4-N5 2°; C7-C8-O9-C10 -179°; C8-O9-C10-F11 61°; O1-C2-C15-C16 -111°; hydrogen bond N3-H···N18 2.02 Å | 0.072

OCOB(O)[C@@H]1CS[C@H](Nc2ccno2)S1

1: H17-O1-C2-O3 -74°; O1-C2-O3-B4 65°; C2-O3-B4-O5 -1°; O3-B4-O5-H20 177°; O3-B4-C6-C7 1°; hydrogen bond O1-H···O5 2.23 Å | 0.000
2: H17-O1-C2-O3 -68°; O1-C2-O3-B4 -53°; C2-O3-B4-O5 8°; O3-B4-O5-H20 12°; O3-B4-C6-C7 23°; hydrogen bond O5-H···O1 2.06 Å | 0.068
3: H17-O1-C2-O3 90°; O1-C2-O3-B4 -53°; C2-O3-B4-O5 -178°; O3-B4-O5-H20 -1°; O3-B4-C6-C7 87° | 0.073
4: H17-O1-C2-O3 64°; O1-C2-O3-B4 150°; C2-O3-B4-O5 1°; O3-B4-O5-H20 180°; O3-B4-C6-C7 1° | 0.118

C1CC[C@@H]2S[C@@H]3CCCC[C@H]3[C@H]2C1

1: S5 on C4 equatorial; C11 on C12 equatorial; S5 on C6 equatorial; C12 on C11 equatorial | 0.000
2: differs in other angles | 0.203

CO/C(CCN)=N/CN(C)C

1: C1-O2-C3-C4 -178°; O2-C3-C4-C5 72°; C3-C4-C5-N6 61°; C4-C5-N6-H19 175°; C3-N7-C8-N9 178° | 0.000
2: C1-O2-C3-C4 -179°; O2-C3-C4-C5 -15°; C3-C4-C5-N6 -63°; C4-C5-N6-H19 60°; C3-N7-C8-N9 171° | 0.036
3: C1-O2-C3-C4 177°; O2-C3-C4-C5 -84°; C3-C4-C5-N6 180°; C4-C5-N6-H19 -59°; C3-N7-C8-N9 -175° | 0.040
4: C1-O2-C3-C4 179°; O2-C3-C4-C5 -73°; C3-C4-C5-N6 -178°; C4-C5-N6-H19 -174°; C3-N7-C8-N9 -70° | 0.046
5: C1-O2-C3-C4 176°; O2-C3-C4-C5 -84°; C3-C4-C5-N6 179°; C4-C5-N6-H19 57°; C3-N7-C8-N9 79° | 0.068

CO/C(CCN)=N\CN(C)C

1: C1-O2-C3-C4 1°; O2-C3-C4-C5 -178°; C3-C4-C5-N6 68°; C4-C5-N6-H19 -72°; C3-N7-C8-N9 180° | 0.000
2: C1-O2-C3-C4 -1°; O2-C3-C4-C5 179°; C3-C4-C5-N6 -178°; C4-C5-N6-H19 172°; C3-N7-C8-N9 177° | 0.087
3: C1-O2-C3-C4 -2°; O2-C3-C4-C5 178°; C3-C4-C5-N6 -68°; C4-C5-N6-H19 -171°; C3-N7-C8-N9 92° | 0.120
4: C1-O2-C3-C4 21°; O2-C3-C4-C5 78°; C3-C4-C5-N6 -176°; C4-C5-N6-H19 177°; C3-N7-C8-N9 173° | 0.123
5: C1-O2-C3-C4 -6°; O2-C3-C4-C5 107°; C3-C4-C5-N6 -69°; C4-C5-N6-H19 -83°; C3-N7-C8-N9 179° | 0.139